**Conformers, computed (isolated molecules, atoms numbered as in the SMILES, hydrogens last, ±0.1 kcal/mol)**

CC[C@@H]1CCS[C@H]2CCCCC[C@H]2C1

conformer	shape	relative energy (kcal/mol)
1	C1-C2-C3-C4 -164°	0.00
2	C1-C2-C3-C4 -57°	0.22
3	C1-C2-C3-C4 -170°	3.94
4	C1-C2-C3-C4 -71°	3.96
5	C1-C2-C3-C4 63°	4.07

CC[C@@H]1CCSC[C@@]1(C(C)C)[C@@H](O)c1ccn[nH]1

conformer	shape	relative energy (kcal/mol)
1	C1-C2-C3-C4 -72°; C7-C8-C9-C10 32°; C7-C8-C12-O13 -59°; C8-C12-O13-H39 -171°; C8-C12-C14-C15 94°; C2 on C3 equatorial; C9 on C8 axial; C12 on C8 equatorial	0.00
2	C1-C2-C3-C4 -74°; C7-C8-C9-C10 32°; C7-C8-C12-O13 -59°; C8-C12-O13-H39 171°; C8-C12-C14-C15 -85°; C2 on C3 equatorial; C9 on C8 axial; C12 on C8 equatorial	0.75
3	C1-C2-C3-C4 -90°; C7-C8-C9-C10 -77°; C7-C8-C12-O13 174°; C8-C12-O13-H39 -162°; C8-C12-C14-C15 80°	4.44
4	C1-C2-C3-C4 -101°; C7-C8-C9-C10 -94°; C7-C8-C12-O13 176°; C8-C12-O13-H39 -170°; C8-C12-C14-C15 84°; C2 on C3 equatorial; C9 on C8 axial; C12 on C8 equatorial	4.57
5	C1-C2-C3-C4 -57°; C7-C8-C9-C10 33°; C7-C8-C12-O13 -58°; C8-C12-O13-H39 -59°; C8-C12-C14-C15 88°	5.71